Geometry of N[C@@H]1CN[C@@H](C(=O)OCS(=O)(=O)N[C@@H]2CC[C@H](OC(F)(F)F)N2)O1, C10H17F3N4O6S (computed, gas phase, Å, at the energy minimum):

Rotational constants (GHz): 0.244, 0.212, 0.139

41
N[C@@H]1CN[C@@H](C(=O)OCS(=O)(=O)N[C@@H]2CC[C@H](OC(F)(F)F)N2)O1 C10H17F3N4O6S
N -0.602 2.246 2.458
C 0.639 2.365 1.754
C 1.022 3.718 1.151
N 1.857 3.380 0.003
C 1.271 2.164 -0.487
C 2.324 1.154 -0.900
O 3.480 1.182 -0.580
O 1.737 0.148 -1.567
C 2.514 -1.038 -1.684
S 1.451 -2.298 -2.388
O 2.094 -3.521 -2.037
O 1.195 -1.928 -3.738
N 0.041 -2.216 -1.611
C -0.097 -2.522 -0.179
C -1.416 -3.279 0.093
C -2.249 -2.341 0.983
C -1.570 -1.001 0.783
O -2.044 -0.435 -0.526
C -3.009 0.475 -0.465
F -4.080 0.062 0.230
F -2.613 1.621 0.116
F -3.406 0.769 -1.695
N -0.212 -1.346 0.662
O 0.561 1.527 0.591
H -0.509 2.544 3.417
H -1.338 2.776 2.011
H 1.434 1.998 2.410
H 0.117 4.227 0.813
H 1.553 4.364 1.845
H 2.805 3.176 0.301
H 0.561 2.343 -1.294
H 2.856 -1.370 -0.704
H 3.361 -0.906 -2.354
H -0.573 -1.494 -1.965
H 0.779 -3.109 0.086
H -1.911 -3.479 -0.853
H -1.221 -4.234 0.574
H -2.158 -2.612 2.034
H -3.301 -2.314 0.718
H -1.734 -0.236 1.537
H 0.391 -0.561 0.459